Proton affinities, calculated (gas phase, 298.15 K, from a machine-learned potential, ±0.02 eV)

**CC(=O)ON1CC(F)CC1=O**

ion formed: atom; proton affinity (eV)
CC(=O)ON1CC(F)CC1=[OH+]: O; 9.016

**CC(=O)ON1CC(S)CC1=O**

CC(=O)ON1CC(S)CC1=[OH+]: O; 9.140
CC(=O)ON1CC([SH2+])CC1=O: S; 8.430

**CC(=O)ON1CC(c2ccccc2)CC1=O**

CC(=O)ON1CC(c2ccccc2)CC1=[OH+]: O; 9.320

**CC(C)(C)C1CC(=O)N(C(C)(C)C)C1**

CC(C)(C)C1CC(=[OH+])N(C(C)(C)C)C1: O; 9.690

**CC(C)(C)C1CC(=O)N(C(N)=O)C1**

CC(C)(C)C1CC(=O)N(C(N)=[OH+])C1: O; 9.343
CC(C)(C)C1CC(=[OH+])N(C(N)=O)C1: O; 9.284

**CC(C)(C)C1CC(=O)N(C=O)C1**

CC(C)(C)C1CC(=[OH+])N(C=O)C1: O; 9.008
CC(C)(C)C1CC(=O)N(C=[OH+])C1: O; 8.969